Calculated positions (Å) and forces (eV/Å, ±0.009), distorted molecules. Atoms in the order of the SMILES, hydrogens last

# CC#C/C=C\[C@@H](O)COC

Energy above the relaxed shape: 0.235 eV

22
positions, forces
C 0.439 -0.280 -3.787 -0.361 0.526 -0.149
C -0.488 0.042 -2.711 -0.817 0.478 0.478
C -1.300 0.364 -1.860 1.530 -0.460 -1.197
C -2.159 0.723 -0.819 -1.295 -0.112 0.544
C -1.785 1.017 0.431 -0.368 0.366 0.279
C -0.373 1.052 0.896 -0.219 1.018 0.788
O -0.318 1.992 2.006 1.551 -1.073 0.110
C 0.095 -0.307 1.329 -1.748 -0.586 -0.608
O 1.347 -0.195 1.828 2.388 -0.132 0.702
C 1.876 -1.424 2.319 0.529 0.516 0.213
H 0.572 -1.332 -3.830 0.103 -1.026 -0.148
H 0.067 0.055 -4.767 0.179 0.007 0.416
H 1.409 0.143 -3.579 0.243 0.291 -0.104
H -3.227 0.684 -1.040 0.247 0.129 0.035
H -2.554 1.287 1.169 0.442 -0.209 -0.295
H 0.281 1.415 0.110 0.140 0.017 -0.285
H 0.568 1.801 2.429 -1.470 0.412 -0.624
H 0.045 -0.983 0.472 0.087 -0.087 -0.269
H -0.601 -0.712 2.066 -0.156 -0.003 0.305
H 1.916 -2.203 1.551 -0.071 0.186 -0.108
H 1.233 -1.766 3.127 0.087 -0.195 0.217
H 2.914 -1.237 2.691 -1.019 -0.065 -0.298

# N#CCC(=O)/N=C/[C@@H]1CO1

Energy above the relaxed shape: 4.612 eV

16
positions, forces
N 2.294 0.497 -2.070 -1.166 -2.584 0.750
C 1.704 -0.526 -1.957 1.533 3.415 -1.627
C 0.802 -1.607 -2.113 4.073 -3.833 9.687
C -0.212 -1.630 -0.780 2.154 -4.684 2.675
O -0.288 -2.790 -0.072 -0.232 6.700 -3.826
N -0.746 -0.352 -0.444 0.170 -3.441 -1.372
C -0.565 -0.019 0.752 -1.025 2.061 0.619
C -1.258 1.248 1.168 6.369 -5.047 -0.823
C -0.389 2.041 1.956 -0.847 8.843 -2.213
O -1.333 1.328 2.467 -3.986 -1.544 7.290
H 0.110 -1.628 -2.717 -6.087 0.707 -7.417
H 1.211 -2.691 -2.011 -0.139 2.123 -0.385
H 0.094 -0.476 1.495 -0.221 -0.339 -0.169
H -1.864 1.640 0.563 -5.214 2.908 -4.413
H 0.561 1.977 2.087 5.900 -2.260 1.168
H -0.393 3.302 1.917 -1.282 -3.025 0.056